## Computed proton affinities (gas phase, 298.15 K, machine-learned potential, ±1.8 kJ/mol)

### NC1(NO)CCCCS1

ion formed: atom; proton affinity (kJ/mol)
[NH3+]C1(NO)CCCCS1: N; 924
NC1([NH2+]O)CCCCS1: N; 918
NC1(NO)CCCC[SH+]1: S; 880

### CC(C)CC=CS

CC(C)CC=C[SH2+]: S; 794

### C1=NNCC1

C1=N[NH2+]CC1: N; 895
C1=[NH+]NCC1: N; 889